**Computed proton affinities (isolated molecules, 298.15 K, ±2 kJ/mol)**

**C#Cc1cccc(C(=O)CC(F)(F)F)c1**

ion formed	atom	proton affinity (kJ/mol)
C#Cc1cccc(C(=[OH+])CC(F)(F)F)c1	O	827.0

**FC(F)(F)c1ccc(Cl)nn1**

ion formed	atom	proton affinity (kJ/mol)
FC(F)(F)c1ccc(Cl)[nH+]n1	N	856.6
FC(F)(F)c1ccc(Cl)n[nH+]1	N	854.7